# Geometry (computed, isolated molecules, Å, at the energy minimum)

## O=C(O)CCOC(=S)C[C@H]1CO1, C7H10O4S

Rotational constants (GHz): 0.961, 0.570, 0.393

22
O=C(O)CCOC(=S)C[C@H]1CO1 C7H10O4S
O 0.746 -1.947 0.925
C -0.412 -2.270 0.883
O -0.820 -3.475 0.441
C -1.577 -1.426 1.326
C -1.182 0.012 1.542
O -0.844 0.531 0.251
C -0.333 1.759 0.178
S -0.164 2.790 1.428
C 0.146 2.026 -1.220
C 1.567 1.529 -1.346
C 1.842 0.133 -1.666
O 1.987 1.163 -2.657
H -0.022 -3.966 0.209
H -2.376 -1.512 0.591
H -1.956 -1.849 2.257
H -1.998 0.597 1.962
H -0.314 0.100 2.194
H 0.102 3.092 -1.425
H -0.475 1.484 -1.932
H 2.304 2.085 -0.776
H 1.009 -0.539 -1.825
H 2.767 -0.320 -1.338

## O=C(O)CCOC(=S)CCCO, C7H12O4S

Rotational constants (GHz): 1.081, 0.566, 0.439

24
O=C(O)CCOC(=S)CCCO C7H12O4S
O -1.473 -1.047 -1.346
C -0.969 -0.551 -2.322
O -0.831 -1.223 -3.477
C -0.441 0.852 -2.441
C -0.422 1.594 -1.129
O 0.508 0.906 -0.293
C 0.677 1.350 0.957
S 0.093 2.754 1.536
C 1.535 0.386 1.729
C 1.114 -1.076 1.586
C -0.258 -1.368 2.173
O -1.295 -0.621 1.568
H -1.204 -2.102 -3.334
H 0.555 0.805 -2.879
H -1.073 1.379 -3.158
H -0.103 2.626 -1.265
H -1.396 1.595 -0.641
H 2.557 0.505 1.358
H 1.526 0.695 2.772
H 1.131 -1.365 0.534
H 1.848 -1.699 2.101
H -0.460 -2.442 2.107
H -0.273 -1.095 3.229
H -1.346 -0.855 0.634

## O=C(O)CCOC(=S)CCCl, C6H9ClO3S

Rotational constants (GHz): 0.957, 0.690, 0.511

20
O=C(O)CCOC(=S)CCCl C6H9ClO3S
O 0.644 2.162 1.074
C 0.279 1.271 1.795
O -0.655 1.436 2.748
C 0.802 -0.140 1.780
C 1.680 -0.407 0.579
O 0.907 -0.278 -0.623
C 0.132 -1.284 -1.017
S 0.084 -2.781 -0.379
C -0.721 -0.822 -2.169
C -1.407 0.500 -1.874
Cl -2.447 0.365 -0.424
H -0.942 2.356 2.692
H 1.370 -0.298 2.699
H -0.039 -0.831 1.808
H 2.454 0.347 0.483
H 2.111 -1.404 0.627
H -0.070 -0.675 -3.035
H -1.443 -1.597 -2.405
H -2.051 0.793 -2.697
H -0.689 1.284 -1.662

## O=C(O)CCOC(=S)CCO, C6H10O4S

Rotational constants (GHz): 2.804, 0.333, 0.306

21
O=C(O)CCOC(=S)CCO C6H10O4S
O 0.514 3.460 2.066
C 0.515 3.540 0.867
O 0.700 4.700 0.209
C 0.315 2.394 -0.081
C 0.114 1.101 0.672
O -0.067 0.091 -0.331
C -0.251 -1.167 0.062
S -0.312 -1.651 1.621
C -0.397 -2.051 -1.145
C -0.664 -3.515 -0.850
O 0.442 -4.166 -0.262
H 0.821 5.380 0.884
H -0.545 2.614 -0.714
H 1.180 2.332 -0.740
H 0.974 0.846 1.289
H -0.761 1.133 1.318
H -1.205 -1.636 -1.752
H 0.519 -1.955 -1.732
H -1.553 -3.609 -0.221
H -0.858 -4.030 -1.789
H 0.520 -3.812 0.630

## O=C(O)CCOC(=S)Cc1ccc(F)cc1, C11H11FO3S

Rotational constants (GHz): 0.623, 0.381, 0.283

27
O=C(O)CCOC(=S)Cc1ccc(F)cc1 C11H11FO3S
O 2.683 0.439 -0.844
C 2.412 -0.334 0.037
O 2.499 -0.019 1.341
C 1.963 -1.759 -0.155
C 1.367 -1.980 -1.526
O 0.199 -1.160 -1.686
C -0.954 -1.546 -1.145
S -1.264 -2.986 -0.444
C -1.935 -0.404 -1.217
C -1.562 0.626 -0.176
C -0.567 1.570 -0.432
C -0.183 2.481 0.544
C -0.806 2.430 1.777
F -0.437 3.307 2.726
C -1.794 1.507 2.068
C -2.165 0.602 1.080
H 2.798 0.899 1.385
H 1.257 -2.028 0.628
H 2.838 -2.401 -0.030
H 2.042 -1.639 -2.305
H 1.100 -3.023 -1.671
H -1.883 0.034 -2.215
H -2.935 -0.787 -1.041
H -0.075 1.583 -1.395
H 0.584 3.219 0.357
H -2.255 1.503 3.045
H -2.928 -0.135 1.292

## O=C(O)CCOC(=S)Cc1ccc([N+](=O)[O-])cc1, C11H11NO5S

Rotational constants (GHz): 0.602, 0.275, 0.223

29
O=C(O)CCOC(=S)Cc1ccc([N+](=O)[O-])cc1 C11H11NO5S
O -2.261 -0.910 1.402
C -1.991 0.244 1.200
O -1.245 0.984 2.038
C -2.444 1.052 0.011
C -2.827 0.174 -1.158
O -1.675 -0.564 -1.600
C -0.771 0.034 -2.372
S -0.915 1.482 -3.105
C 0.481 -0.811 -2.393
C 1.149 -0.644 -1.048
C 2.063 0.391 -0.849
C 2.590 0.637 0.411
C 2.170 -0.158 1.465
N 2.662 0.140 2.814
O 2.075 -0.378 3.755
O 3.616 0.896 2.918
C 1.276 -1.204 1.299
C 0.773 -1.446 0.029
H -0.999 0.413 2.779
H -3.309 1.642 0.323
H -1.665 1.759 -0.269
H -3.217 0.766 -1.982
H -3.537 -0.591 -0.858
H 1.127 -0.476 -3.198
H 0.202 -1.853 -2.550
H 2.347 1.020 -1.682
H 3.294 1.435 0.589
H 0.977 -1.798 2.147
H 0.054 -2.239 -0.117